## Computed conformers of Cc1[nH]ncc1/C=N/O (gas phase, atoms numbered as in the SMILES, hydrogens last, ±0.1 kcal/mol)

conformer,shape,energy above the lowest (kcal/mol)
1,C5-C6-C7-N8 -179°; C7-N8-O9-H16 -180°,0.00
2,C5-C6-C7-N8 -1°; C7-N8-O9-H16 180°,1.07